## Reaction enthalpies from bond strengths, calculated (gas phase, 298.15 K, bond dissociation enthalpies in kJ/mol, from a machine-learned potential, ±2 kJ/mol)

NC(=O)C1CC(N)C1 + hydrogen peroxide, OO -> NC1CC(C(=O)O)C1 + hydroxylamine, NO
Broken: C-N in NC(=O)C1CC(N)C1 414, O-O in hydrogen peroxide, OO 210
Formed: C-O in NC1CC(C(=O)O)C1 457, N-O in hydroxylamine, NO 266
ΔH = 624 - 723 = -99 kJ/mol

C=C(C)CC(=NC)OC + chlorine, ClCl -> hydrogen chloride, Cl + C=C(C)CC(=NCCl)OC
Broken: H-C in C=C(C)CC(=NC)OC 374, Cl-Cl in chlorine, ClCl 242
Formed: H-Cl in hydrogen chloride, Cl 431, C-Cl in C=C(C)CC(=NCCl)OC 311
ΔH = 616 - 742 = -126 kJ/mol

O=[N+]([O-])CC=CS + water, O -> O=[N+]([O-])CC=CO + hydrogen sulfide, S
Broken: C-S in O=[N+]([O-])CC=CS 367, O-H in water, O 496
Formed: C-O in O=[N+]([O-])CC=CO 473, S-H in hydrogen sulfide, S 380
ΔH = 863 - 853 = 10 kJ/mol